Calculated conformers (isolated molecules, atoms numbered as in the SMILES, hydrogens last, from a machine-learned potential, ±0.1 kcal/mol):

CC(C)(C)c1cc(/C=N\c2cnno2)ns1

| conformer | shape | energy above the lowest (kcal/mol) |
| --- | --- | --- |
| 1 | C1-C2-C5-C6 59°; C6-C7-C8-N9 9°; C8-N9-C10-C11 99° | 0.00 |
| 2 | C1-C2-C5-C6 73°; C6-C7-C8-N9 6°; C8-N9-C10-C11 101° | 0.01 |
| 3 | C1-C2-C5-C6 154°; C6-C7-C8-N9 2°; C8-N9-C10-C11 -109° | 0.03 |
| 4 | C1-C2-C5-C6 -56°; C6-C7-C8-N9 2°; C8-N9-C10-C11 -109° | 0.04 |
| 5 | C1-C2-C5-C6 22°; C6-C7-C8-N9 10°; C8-N9-C10-C11 98° | 0.05 |

O=C(Cc1nc[nH]n1)c1ncsn1

| conformer | shape | energy above the lowest (kcal/mol) |
| --- | --- | --- |
| 1 | O1-C2-C3-C4 -4°; C2-C3-C4-N5 -83°; O1-C2-C9-N10 -1° | 0.00 |
| 2 | O1-C2-C3-C4 124°; C2-C3-C4-N5 -29°; O1-C2-C9-N10 -15° | 0.38 |
| 3 | O1-C2-C3-C4 5°; C2-C3-C4-N5 83°; O1-C2-C9-N10 180° | 0.44 |
| 4 | O1-C2-C3-C4 125°; C2-C3-C4-N5 -27°; O1-C2-C9-N10 165° | 0.77 |
| 5 | O1-C2-C3-C4 100°; C2-C3-C4-N5 41°; O1-C2-C9-N10 159° | 1.14 |